Distorted molecules: calculated positions (Å), displacements from the relaxed shape (Å), forces (meV/Å, ±9) and work on the way back, half of force times distance (meV); atoms in the order of the SMILES, hydrogens last

**N#C[C@H]1C[C@@H]1F**

| atom | x (Å) | y (Å) | z (Å) | dx (Å) | dy (Å) | dz (Å) | Fx (meV/Å) | Fy (meV/Å) | Fz (meV/Å) | work (meV) |
| --- | --- | --- | --- | --- | --- | --- | --- | --- | --- | --- |
| N1 | -1.742 | 1.030 | 2.077 | -0.036 | -0.026 | 0.071 | -67 | 313 | 577 | -18 |
| C2 | -1.209 | 0.748 | 1.095 | 0.006 | 0.034 | 0.080 | -133 | -890 | -1460 | 74 |
| C3 | -0.641 | 0.285 | -0.156 | -0.068 | 0.003 | 0.039 | 372 | 264 | -1129 | 34 |
| C4 | 0.872 | 0.300 | -0.295 | -0.074 | -0.060 | 0.008 | 2423 | 3301 | 2119 | 180 |
| C5 | 0.266 | -0.929 | -0.234 | -0.014 | 0.023 | -0.071 | -1461 | -1882 | 4804 | 182 |
| F6 | 0.261 | -1.737 | -1.233 | 0.040 | 0.008 | 0.033 | -350 | -1664 | -2784 | 60 |
| H7 | -1.093 | 0.452 | -1.145 | 0.035 | 0.008 | -0.039 | -377 | 349 | 992 | 25 |
| H8 | 1.528 | 0.682 | 0.531 | 0.037 | -0.070 | -0.010 | -971 | -554 | -700 | -5 |
| H9 | 1.262 | 0.547 | -1.209 | -0.065 | -0.061 | 0.072 | 587 | 877 | -2174 | 124 |
| H10 | 0.334 | -1.452 | 0.721 | -0.024 | 0.066 | -0.031 | -20 | -110 | -244 | 0 |

Sum of the work: 656 meV. Energy above the relaxed shape: 624 meV

**COC(=O)c1cc(N)no1**

| atom | x (Å) | y (Å) | z (Å) | dx (Å) | dy (Å) | dz (Å) | Fx (meV/Å) | Fy (meV/Å) | Fz (meV/Å) | work (meV) |
| --- | --- | --- | --- | --- | --- | --- | --- | --- | --- | --- |
| C1 | 1.375 | 1.407 | 2.789 | -0.031 | -0.011 | -0.030 | 291 | 2318 | 2711 | 58 |
| O2 | 1.240 | 0.652 | 1.677 | -0.004 | 0.056 | 0.021 | -889 | -2308 | -3045 | 95 |
| C3 | 0.088 | 0.791 | 0.979 | -0.007 | 0.007 | -0.033 | -622 | 839 | 795 | 8 |
| O4 | -0.773 | 1.572 | 1.344 | -0.009 | 0.008 | 0.008 | 455 | -802 | -743 | 8 |
| C5 | -0.054 | -0.082 | -0.248 | -0.023 | 0.002 | -0.072 | 1999 | 159 | 2190 | 102 |
| C6 | -1.062 | -0.135 | -1.151 | -0.027 | 0.014 | -0.070 | 2295 | -143 | 1599 | 88 |
| C7 | -0.544 | -1.139 | -2.004 | 0.049 | 0.024 | -0.029 | -2349 | -222 | -1218 | 43 |
| N8 | -1.222 | -1.540 | -3.152 | -0.005 | 0.042 | -0.019 | 3585 | -1798 | -662 | 40 |
| N9 | 0.576 | -1.688 | -1.661 | 0.004 | -0.035 | -0.042 | 1129 | 418 | 1215 | 31 |
| O10 | 0.992 | -0.972 | -0.431 | 0.048 | -0.017 | 0.039 | -2666 | 548 | -1965 | 107 |
| H11 | 0.668 | 1.164 | 3.633 | 0.048 | -0.045 | 0.095 | 278 | 294 | -1158 | 55 |
| H12 | 1.319 | 2.498 | 2.514 | -0.050 | 0.030 | -0.027 | -99 | -978 | 597 | 20 |
| H13 | 2.368 | 1.185 | 3.186 | -0.010 | 0.026 | -0.035 | -55 | 155 | -194 | -6 |
| H14 | -1.929 | 0.457 | -1.022 | 0.005 | 0.018 | 0.082 | -716 | 204 | -595 | 24 |
| H15 | -0.794 | -2.447 | -3.450 | 0.040 | -0.009 | 0.049 | -777 | 1240 | 3 | 21 |
| H16 | -2.188 | -1.612 | -3.127 | 0.033 | 0.003 | -0.060 | -1858 | 73 | 471 | 45 |

Sum of the work: 739 meV. Energy above the relaxed shape: 744 meV

**C=CCOC(=O)CO**

| atom | x (Å) | y (Å) | z (Å) | dx (Å) | dy (Å) | dz (Å) | Fx (meV/Å) | Fy (meV/Å) | Fz (meV/Å) | work (meV) |
| --- | --- | --- | --- | --- | --- | --- | --- | --- | --- | --- |
| C1 | 1.262 | 2.389 | 1.344 | -0.083 | 0.046 | -0.102 | 7943 | -8485 | -3545 | 344 |
| C2 | 0.616 | 1.234 | 1.122 | 0.003 | -0.013 | -0.133 | -518 | -1300 | 2809 | 179 |
| C3 | 1.237 | -0.161 | 0.821 | 0.054 | -0.155 | 0.139 | 1359 | 10602 | -8438 | 1371 |
| O4 | 0.446 | -0.436 | -0.462 | -0.118 | -0.098 | 0.123 | 12148 | 3982 | -2390 | 1059 |
| C5 | -0.598 | -0.957 | -0.602 | 0.030 | -0.032 | -0.099 | -7934 | -491 | 2174 | 219 |
| O6 | -1.185 | -1.153 | 0.423 | 0.017 | 0.034 | -0.103 | -3958 | -2956 | 3081 | 243 |
| C7 | -1.362 | -1.091 | -1.824 | -0.162 | 0.149 | 0.038 | 4867 | -4647 | -3688 | 811 |
| O8 | -2.521 | -1.791 | -1.948 | -0.076 | 0.077 | -0.207 | -1051 | 2 | 6525 | 635 |
| H9 | 0.824 | 3.115 | 1.704 | -0.098 | -0.119 | -0.180 | -4038 | 7320 | 3273 | 532 |
| H10 | 2.544 | 2.371 | 1.296 | 0.152 | 0.000 | 0.121 | -3910 | 369 | -188 | 309 |
| H11 | -0.400 | 1.131 | 1.568 | 0.033 | -0.091 | 0.038 | 419 | 367 | -1060 | 30 |
| H12 | 1.127 | -0.843 | 1.456 | 0.080 | 0.005 | 0.099 | -580 | -5681 | 5095 | -215 |
| H13 | 2.348 | 0.336 | 0.410 | 0.111 | 0.219 | -0.036 | -2792 | -2848 | 1099 | 487 |
| H14 | -0.487 | -1.803 | -2.342 | 0.005 | 0.076 | 0.051 | -1198 | 511 | 793 | -37 |
| H15 | -1.277 | -0.522 | -2.638 | 0.010 | -0.217 | -0.218 | 391 | 3998 | -2228 | 189 |
| H16 | -2.579 | -1.821 | -0.844 | 0.039 | 0.117 | -0.050 | -1151 | -742 | -3311 | -17 |

Sum of the work: 6138 meV. Energy above the relaxed shape: 6339 meV

**COC(=O)/C=C\C(=O)COc1ccccc1**

| atom | x (Å) | y (Å) | z (Å) | dx (Å) | dy (Å) | dz (Å) | Fx (meV/Å) | Fy (meV/Å) | Fz (meV/Å) | work (meV) |
| --- | --- | --- | --- | --- | --- | --- | --- | --- | --- | --- |
| C1 | -2.255 | -1.641 | -0.392 | 0.000 | 0.000 | 0.000 | -2 | -7 | 6 | 0 |
| O2 | -1.334 | -2.013 | 0.645 | 0.000 | 0.000 | 0.000 | 0 | -2 | -23 | 0 |
| C3 | -0.070 | -2.153 | 0.234 | 0.000 | 0.000 | 0.000 | -19 | 1 | 84 | 0 |
| O4 | 0.287 | -2.020 | -0.910 | 0.000 | 0.000 | 0.000 | 14 | 1 | -51 | 0 |
| C5 | 0.812 | -2.530 | 1.366 | 0.000 | 0.000 | 0.000 | 1 | 11 | -29 | 0 |
| C6 | 2.081 | -2.130 | 1.493 | 0.000 | 0.000 | 0.000 | 23 | 136 | 66 | 0 |
| C7 | 2.848 | -1.225 | 0.590 | 0.000 | 0.000 | 0.000 | -308 | -5 | -797 | 0 |
| O8 | 4.027 | -1.432 | 0.405 | 0.000 | 0.000 | 0.000 | 19 | 83 | 137 | 0 |
| C9 | 2.174 | -0.051 | -0.155 | -0.022 | -0.023 | -0.082 | 1731 | 1568 | 5133 | 248 |
| O10 | 1.062 | 0.358 | 0.675 | 0.000 | 0.000 | 0.000 | 330 | -207 | -936 | 0 |
| C11 | 0.194 | 1.238 | 0.098 | 0.000 | 0.000 | 0.000 | -108 | -33 | 126 | 0 |
| C12 | -0.956 | 1.514 | 0.840 | 0.000 | 0.000 | 0.000 | 21 | 19 | -26 | 0 |
| C13 | -1.911 | 2.378 | 0.331 | 0.000 | 0.000 | 0.000 | -9 | 15 | -1 | 0 |
| C14 | -1.733 | 2.974 | -0.917 | 0.000 | 0.000 | 0.000 | 1 | 5 | 8 | 0 |
| C15 | -0.582 | 2.701 | -1.641 | 0.000 | 0.000 | 0.000 | -8 | 4 | 12 | 0 |
| C16 | 0.390 | 1.835 | -1.142 | 0.000 | 0.000 | 0.000 | -8 | 19 | -29 | 0 |
| H17 | -2.255 | -2.391 | -1.178 | 0.000 | 0.000 | 0.000 | 0 | 6 | 12 | 0 |
| H18 | -1.976 | -0.676 | -0.809 | 0.000 | 0.000 | 0.000 | -5 | 0 | 3 | 0 |
| H19 | -3.224 | -1.585 | 0.090 | 0.000 | 0.000 | 0.000 | 11 | 3 | -9 | 0 |
| H20 | 0.376 | -3.182 | 2.110 | 0.000 | 0.000 | 0.000 | 7 | -15 | -13 | 0 |
| H21 | 2.673 | -2.511 | 2.314 | 0.000 | 0.000 | 0.000 | 13 | -8 | 22 | 0 |
| H22 | 1.919 | -0.322 | -1.087 | 0.000 | 0.000 | 0.000 | -1051 | -885 | -3237 | 0 |
| H23 | 2.936 | 0.773 | -0.113 | 0.000 | 0.000 | 0.000 | -619 | -718 | -447 | 0 |
| H24 | -1.080 | 1.035 | 1.800 | 0.000 | 0.000 | 0.000 | -2 | -4 | 3 | 0 |
| H25 | -2.800 | 2.587 | 0.909 | 0.000 | 0.000 | 0.000 | -10 | 1 | -1 | 0 |
| H26 | -2.480 | 3.647 | -1.312 | 0.000 | 0.000 | 0.000 | -1 | 2 | -4 | 0 |
| H27 | -0.427 | 3.162 | -2.606 | 0.000 | 0.000 | 0.000 | 0 | 2 | -7 | 0 |
| H28 | 1.281 | 1.642 | -1.720 | 0.000 | 0.000 | 0.000 | -18 | 9 | -3 | 0 |

Sum of the work: 248 meV. Energy above the relaxed shape: 231 meV

**CC(=O)O[C@H](C=O)/C=C\[S@](C)=O**

| atom | x (Å) | y (Å) | z (Å) | dx (Å) | dy (Å) | dz (Å) | Fx (meV/Å) | Fy (meV/Å) | Fz (meV/Å) | work (meV) |
| --- | --- | --- | --- | --- | --- | --- | --- | --- | --- | --- |
| C1 | -0.998 | -3.715 | 1.047 | 0.095 | 0.071 | -0.060 | -5302 | -7128 | 790 | 529 |
| C2 | -1.157 | -2.390 | 0.821 | 0.085 | -0.054 | 0.051 | -5219 | 7250 | -2570 | 483 |
| O3 | -2.240 | -1.713 | 0.854 | 0.002 | -0.036 | -0.029 | 3189 | -2090 | 601 | -32 |
| O4 | -0.088 | -1.847 | 0.278 | -0.004 | -0.024 | -0.013 | 1961 | 1609 | -221 | 22 |
| C5 | -0.117 | -0.400 | 0.022 | 0.026 | 0.024 | 0.026 | -1420 | -365 | -339 | 27 |
| C6 | -1.069 | -0.143 | -1.173 | 0.020 | 0.025 | 0.001 | 248 | -1281 | 519 | 13 |
| O7 | -1.345 | 0.924 | -1.605 | 0.022 | -0.022 | -0.073 | -21 | 1804 | -119 | 16 |
| C8 | 1.236 | 0.048 | -0.359 | -0.010 | 0.042 | -0.012 | 179 | -1122 | 424 | 27 |
| C9 | 1.791 | 1.215 | -0.142 | 0.071 | -0.021 | 0.007 | -3260 | 1117 | 802 | 125 |
| S10 | 0.822 | 2.512 | 0.646 | -0.018 | -0.002 | -0.075 | 2916 | 581 | 3201 | 147 |
| C11 | 0.639 | 3.601 | -0.657 | 0.059 | 0.032 | 0.052 | -594 | -2407 | -4076 | 162 |
| O12 | 1.880 | 3.234 | 1.542 | 0.031 | 0.051 | -0.030 | -1925 | -1398 | -1178 | 48 |
| H13 | -0.901 | -4.382 | 0.162 | -0.033 | -0.036 | -0.040 | 634 | 888 | 505 | 37 |
| H14 | -2.063 | -4.195 | 1.519 | -0.049 | -0.046 | -0.029 | 2685 | 1619 | -1211 | 85 |
| H15 | -0.350 | -3.888 | 1.805 | -0.088 | 0.033 | 0.010 | 2572 | -864 | 1858 | 118 |
| H16 | -0.552 | 0.128 | 0.872 | -0.018 | -0.002 | 0.023 | 170 | -123 | 38 | 1 |
| H17 | -1.475 | -1.015 | -1.663 | 0.005 | 0.050 | 0.018 | -112 | -910 | -50 | 23 |
| H18 | 1.811 | -0.702 | -0.830 | -0.055 | 0.037 | 0.000 | 600 | -769 | -506 | 31 |
| H19 | 2.719 | 1.525 | -0.423 | -0.012 | 0.006 | -0.002 | 2534 | 590 | -740 | 13 |
| H20 | 1.625 | 3.824 | -1.119 | 0.077 | 0.033 | 0.037 | -837 | 185 | 409 | 22 |
| H21 | -0.063 | 3.019 | -1.409 | 0.021 | -0.041 | -0.006 | 1520 | 1034 | 1053 | 8 |
| H22 | 0.036 | 4.394 | -0.368 | -0.087 | -0.087 | -0.035 | -518 | 1776 | 811 | 69 |

Sum of the work: 1973 meV. Energy above the relaxed shape: 2048 meV

**CC(=O)c1ccc(B(O)O)[nH]1**

| atom | x (Å) | y (Å) | z (Å) | dx (Å) | dy (Å) | dz (Å) | Fx (meV/Å) | Fy (meV/Å) | Fz (meV/Å) | work (meV) |
| --- | --- | --- | --- | --- | --- | --- | --- | --- | --- | --- |
| C1 | 3.440 | 0.781 | -0.030 | 0.049 | 0.092 | 0.003 | -4119 | -4449 | -1652 | 308 |
| C2 | 2.188 | -0.370 | -0.009 | -0.100 | -0.034 | -0.003 | 4815 | 2355 | 1099 | 282 |
| O3 | 2.542 | -1.536 | 0.118 | 0.026 | -0.001 | 0.114 | -1645 | 1017 | -446 | 47 |
| C4 | 0.841 | 0.227 | 0.075 | -0.070 | 0.074 | 0.072 | 4733 | -9888 | -31 | 533 |
| C5 | 0.373 | 1.386 | -0.037 | 0.004 | -0.046 | -0.026 | -4270 | 7284 | 115 | 178 |
| C6 | -1.114 | 1.256 | -0.032 | -0.084 | -0.029 | -0.032 | 4014 | -3454 | -618 | 109 |
| C7 | -1.348 | -0.134 | -0.117 | -0.029 | -0.057 | -0.136 | 718 | 1026 | 1539 | 144 |
| B8 | -2.797 | -0.779 | -0.079 | -0.133 | 0.054 | -0.104 | 6854 | -2606 | 172 | 535 |
| O9 | -3.888 | -0.123 | -0.094 | -0.072 | -0.020 | -0.122 | 13124 | 11952 | -5042 | 284 |
| O10 | -2.508 | -2.139 | 0.024 | 0.091 | 0.061 | -0.002 | -4776 | -1765 | -614 | 271 |
| N11 | -0.017 | -0.850 | 0.097 | 0.103 | -0.118 | 0.076 | -7265 | 19108 | -871 | 1535 |
| H12 | 4.301 | 0.258 | -0.046 | -0.050 | 0.076 | -0.032 | 2812 | -1641 | 636 | 143 |
| H13 | 3.364 | 1.239 | -0.929 | 0.053 | -0.058 | 0.004 | -377 | 1934 | -2649 | 71 |
| H14 | 3.223 | 1.358 | 0.741 | -0.083 | 0.002 | -0.084 | -369 | 2755 | 3417 | 125 |
| H15 | 0.894 | 2.367 | -0.032 | -0.034 | 0.015 | -0.004 | -278 | -1174 | -50 | 4 |
| H16 | -1.733 | 2.059 | 0.143 | 0.033 | -0.011 | 0.152 | -1633 | 1249 | -186 | 48 |
| H17 | -4.509 | -0.528 | 0.103 | 0.116 | 0.086 | 0.075 | -17061 | -10399 | 5034 | 1248 |
| H18 | -3.394 | -2.696 | -0.103 | 0.045 | -0.038 | -0.130 | 2934 | 1411 | 556 | -3 |
| H19 | 0.035 | -1.676 | 0.081 | 0.025 | 0.054 | 0.051 | 1789 | -14713 | -408 | 385 |

Sum of the work: 6247 meV. Energy above the relaxed shape: 6015 meV